Calculated bonds broken and formed (isolated molecules, 298.15 K, bond dissociation enthalpies in kcal/mol, machine-learned potential, ±0.6 kcal/mol)

C=CCOC(C=C)c1ccco1 + CCl -> C=CCOC(C)C=C + Clc1ccco1
Broken: C-C in C=CCOC(C=C)c1ccco1 92.2, C-Cl in CCl 83.6
Formed: C-C in C=CCOC(C)C=C 72.6, C-Cl in Clc1ccco1 101.1
ΔH = 175.8 - 173.7 = 2.1 kcal/mol

CC(=O)ON1CCC(S(C)(=O)=O)CC1 + O -> CC(=O)OO + CS(=O)(=O)C1CCNCC1
Broken: O-N in CC(=O)ON1CCC(S(C)(=O)=O)CC1 55.1, O-H in O 118.6
Formed: O-O in CC(=O)OO 45.8, N-H in CS(=O)(=O)C1CCNCC1 96.4
ΔH = 173.7 - 142.2 = 31.5 kcal/mol

NCc1ccccc1O + OO -> Oc1ccccc1O + NCO
Broken: C-C in NCc1ccccc1O 101.1, O-O in OO 50.1
Formed: C-O in Oc1ccccc1O 112.4, C-O in NCO 92.4
ΔH = 151.2 - 204.8 = -53.6 kcal/mol

FC(F)(F)OC1(Br)CCCC1 + O -> OC1(OC(F)(F)F)CCCC1 + Br
Broken: C-Br in FC(F)(F)OC1(Br)CCCC1 66.6, O-H in O 118.6
Formed: C-O in OC1(OC(F)(F)F)CCCC1 99.5, Br-H in Br 87.2
ΔH = 185.2 - 186.7 = -1.5 kcal/mol

C=Cc1cc(Cc2ccccc2)n[nH]1 + N -> NCc1ccccc1 + C=Cc1ccn[nH]1
Broken: C-C in C=Cc1cc(Cc2ccccc2)n[nH]1 97.0, N-H in N 107.2
Formed: C-N in NCc1ccccc1 73.0, C-H in C=Cc1ccn[nH]1 117.5
ΔH = 204.2 - 190.5 = 13.7 kcal/mol

ClC1CN(Cc2ccccc2)CCO1 + C -> CC1CN(Cc2ccccc2)CCO1 + Cl
Broken: C-Cl in ClC1CN(Cc2ccccc2)CCO1 84.8, C-H in C 104.7
Formed: C-C in CC1CN(Cc2ccccc2)CCO1 89.9, Cl-H in Cl 103.0
ΔH = 189.5 - 192.9 = -3.4 kcal/mol